Calculated positions (Å), relaxed molecules. Atoms in the order of the SMILES, hydrogens last

atom x y z
O1 0.77 1.86 0.93
C2 0.94 0.79 1.46
C3 2.20 0.29 2.03
C4 3.28 1.08 1.97
O5 4.51 0.77 2.44
O6 -0.04 -0.13 1.62
C7 -1.32 0.22 1.06
C8 -1.43 -0.19 -0.37
C9 -1.85 -1.47 -0.70
C10 -1.93 -1.87 -2.03
C11 -1.60 -0.98 -3.04
C12 -1.18 0.31 -2.72
C13 -1.09 0.70 -1.39
H14 2.22 -0.69 2.46
H15 3.24 2.06 1.53
H16 4.49 -0.11 2.82
H17 -2.04 -0.32 1.68
H18 -1.47 1.29 1.18
H19 -2.11 -2.17 0.09
H20 -2.26 -2.87 -2.28
H21 -1.66 -1.28 -4.08
H22 -0.92 1.00 -3.51
H23 -0.76 1.70 -1.14

Bonds of each atom but hydrogen, with their lengths:
O1: C2 1.21
C2: O1 1.21, C3 1.47, O6 1.35
C3: C2 1.47, C4 1.34, H14 1.07
C4: C3 1.34, O5 1.35, H15 1.07
O5: C4 1.35, H16 0.96
O6: C2 1.35, C7 1.44
C7: O6 1.44, C8 1.49, H17 1.09, H18 1.09
C8: C7 1.49, C9 1.39, C13 1.40
C9: C8 1.39, C10 1.39, H19 1.09
C10: C9 1.39, C11 1.39, H20 1.08
C11: C10 1.39, C12 1.39, H21 1.08
C12: C11 1.39, C13 1.39, H22 1.08
C13: C8 1.40, C12 1.39, H23 1.08

Double bonds: O1=C2, C3=C4
Aromatic bonds: C8:C9, C8:C13, C9:C10, C10:C11, C11:C12, C12:C13

C3=C4 E: C2 and O5 on opposite sides

SMILES: O=C(/C=C/O)OCc1ccccc1

atom x y z
C1 -2.37 -1.66 -1.84
C2 -1.41 -0.75 -1.73
C3 -1.26 0.17 -0.59
C4 -0.70 1.55 -0.82
C5 0.13 0.52 -0.10
C6 0.35 0.67 1.35
C7 1.44 0.29 2.04
C8 2.67 -0.36 1.49
H9 -3.13 -1.78 -1.08
H10 -2.43 -2.31 -2.70
H11 -0.66 -0.66 -2.51
H12 -2.02 0.08 0.18
H13 -0.42 1.81 -1.83
H14 -1.10 2.36 -0.23
H15 0.94 0.08 -0.68
H16 -0.46 1.13 1.89
H17 1.43 0.47 3.10
H18 3.55 0.26 1.68
H19 2.85 -1.32 1.98
H20 2.60 -0.54 0.42

Bonds of each atom but hydrogen, with their lengths:
C1: C2 1.33, H9 1.08, H10 1.08
C2: C1 1.33, C3 1.47, H11 1.09
C3: C2 1.47, C4 1.51, C5 1.51, H12 1.09
C4: C3 1.51, C5 1.51, H13 1.08, H14 1.08
C5: C3 1.51, C4 1.51, C6 1.47, H15 1.09
C6: C5 1.47, C7 1.34, H16 1.08
C7: C6 1.34, C8 1.50, H17 1.08
C8: C7 1.50, H18 1.09, H19 1.09, H20 1.09

Double bonds: C1=C2, C6=C7

C6=C7 Z: C5 and C8 on the same side

SMILES: C=C[C@@H]1C[C@H]1/C=C\C